Bond dissociation enthalpy by substituent (calculated, gas phase, 298.15 K, machine-learned potential, ±2 kJ/mol)

substituent  molecule                     product                              bond dissociation enthalpy (kJ/mol)
amino        CCc1cccc(C(=O)CN)c1          CCc1[c]c(C(=O)CN)ccc1 + [H]          466.3
benzyl       CCc1cccc(C(=O)CCc2ccccc2)c1  CCc1[c]c(C(=O)CCc2ccccc2)ccc1 + [H]  466.4
methoxy      CCc1cccc(C(=O)COC)c1         CCc1[c]c(C(=O)COC)ccc1 + [H]         466.8
ethynyl      C#CCC(=O)c1cccc(CC)c1        C#CCC(=O)c1[c]c(CC)ccc1 + [H]        467.3
formyl       CCc1cccc(C(=O)CC=O)c1        CCc1[c]c(C(=O)CC=O)ccc1 + [H]        468.9

substituent        molecule                       product                                 bond dissociation enthalpy (kJ/mol)
silyl              CS(=O)(=O)C(=O)CCC(=O)[SiH3]   CS(=O)(=O)C(=O)[CH]CC(=O)[SiH3] + [H]   386.2
methoxy            COC(=O)CCC(=O)S(C)(=O)=O       COC(=O)C[CH]C(=O)S(C)(=O)=O + [H]       390.6
dimethylphosphino  CP(C)C(=O)CCC(=O)S(C)(=O)=O    CP(C)C(=O)C[CH]C(=O)S(C)(=O)=O + [H]    392.3
H                  CS(=O)(=O)C(=O)CCC=O           CS(=O)(=O)C(=O)[CH]CC=O + [H]           392.8
acetoxy            CC(=O)OC(=O)CCC(=O)S(C)(=O)=O  CC(=O)OC(=O)C[CH]C(=O)S(C)(=O)=O + [H]  393.6